Tautomeric equilibria, computed (gas phase, 298.15 K, machine-learned potential, ±2 kJ/mol)

tautomer A,tautomer B,ΔH (A to B) (kJ/mol),ΔG (A to B) (kJ/mol),B at equilibrium (%)
NCCC(C=CO)B(O)O,NCCC(CC=O)B(O)O,-42,-41,>99
OC(O)=CC(O)c1ccco1,O=C(O)CC(O)c1ccco1,-96,-97,>99
C=C1C=NC(CN)=CN1,Cc1cnc(CN)cn1,-91,-93,>99
CSCOC(O)C(=O)C(C)C,CSCOC(=O)C(O)C(C)C,-49,-49,>99
CSCOC(O)=C(O)C(C)C,CSCOC(=O)C(O)C(C)C,-111,-109,>99
CSCOC(O)C(O)=C(C)C,CSCOC(=O)C(O)C(C)C,-91,-90,>99
O=c1ncc(Br)c[nH]1,Oc1ncc(Br)cn1,-18,-16,>99
COC(O)=CC(O)CP(C)(C)=O,COC(=O)CC(O)CP(C)(C)=O,-101,-104,>99
NC(O)=C1NCCO1,NC(=O)C1NCCO1,-106,-105,>99
N=C(O)C1NCCO1,NC(=O)C1NCCO1,-52,-53,>99